# Heats of reaction (calculated, gas phase, 298.15 K, from a machine-learned potential, ±0.03 eV)

| reaction | type | heat of reaction (eV) | Gibbs energy of reaction (eV) |
| --- | --- | --- | --- |
| CC(=O)COC=C[Si](C)(C)C + hydrogen chloride (Cl) -> CC(=O)COCC(Cl)[Si](C)(C)C | addition of hydrogen chloride to the C=C bond | -0.336 | 0.106 |
| CC(=O)COC=C[Si](C)(C)C + methylamine (CN) -> CN=C(C)COC=C[Si](C)(C)C + water (O) | imine formation with methylamine | -0.050 | -0.013 |
| CC(C)(C)CC1CCO1 + chlorine (ClCl) -> CC(C)(C)CC1(Cl)CCO1 + hydrogen chloride (Cl) | chlorination of a saturated carbon | -1.439 | -1.381 |
| CC(C)(C)CC1CCO1 + methane (C) -> isobutane (CC(C)C) + CCC1CCO1 | exchange of groups with methane | 0.170 | 0.073 |
| N#Cc1c(Cl)c(C(F)(F)Cl)c2c(C=O)cnnc2c1Cl + hydrogen cyanide (C#N) -> N#Cc1c(Cl)c(C(F)(F)Cl)c2c(C(O)C#N)cnnc2c1Cl | addition of hydrogen cyanide to the carbonyl group | -0.378 | 0.101 |
| N#Cc1c(Cl)c(C(F)(F)Cl)c2c(C=O)cnnc2c1Cl + water (O) -> NC(=O)c1c(Cl)c(C(F)(F)Cl)c2c(C=O)cnnc2c1Cl | addition of water to the C≡N bond | -0.808 | -0.327 |
| CS(=O)(=O)CO[SiH3] + chlorine (ClCl) -> CS(=O)(=O)C(Cl)O[SiH3] + hydrogen chloride (Cl) | chlorination of a saturated carbon | -1.181 | -1.157 |
| CS(=O)(=O)CO[SiH3] + chlorine (ClCl) -> O=S(=O)(CCl)CO[SiH3] + hydrogen chloride (Cl) | chlorination of a saturated carbon | -0.980 | -0.952 |